Computed conformers (isolated molecules, atoms numbered as in the SMILES, hydrogens last, machine-learned potential, ±0.004 eV)

CN(CS(N)(=O)=O)c1ncncc1N:

| conformer | shape | ΔE (eV) |
| --- | --- | --- |
| 1 | C1-N2-C3-S4 94°; N2-C3-S4-N5 -63°; C3-S4-N5-H20 -115°; C1-N2-C8-N9 4°; C12-C13-N14-H24 -15°; hydrogen bond N14-H···O7 2.02 Å | 0.000 |
| 2 | C1-N2-C3-S4 84°; N2-C3-S4-N5 62°; C3-S4-N5-H20 -114°; C1-N2-C8-N9 6°; C12-C13-N14-H24 -19° | 0.020 |
| 3 | C1-N2-C3-S4 -65°; N2-C3-S4-N5 -52°; C3-S4-N5-H20 66°; C1-N2-C8-N9 21°; C12-C13-N14-H24 -146° | 0.035 |
| 4 | C1-N2-C3-S4 95°; N2-C3-S4-N5 65°; C3-S4-N5-H20 111°; C1-N2-C8-N9 119°; C12-C13-N14-H24 23° | 0.067 |
| 5 | C1-N2-C3-S4 60°; N2-C3-S4-N5 46°; C3-S4-N5-H20 42°; C1-N2-C8-N9 -131°; C12-C13-N14-H24 -144°; hydrogen bond N5-H···N9 2.21 Å | 0.085 |

CN(CS(N)(=O)=O)c1nnn(P(C)C)n1:

| conformer | shape | ΔE (eV) |
| --- | --- | --- |
| 1 | C1-N2-C3-S4 -95°; N2-C3-S4-N5 -58°; C3-S4-N5-H21 -57°; C1-N2-C8-N9 -178°; N10-N11-P12-C13 129° | 0.000 |
| 2 | C1-N2-C3-S4 75°; N2-C3-S4-N5 59°; C3-S4-N5-H21 55°; C1-N2-C8-N9 -172°; N10-N11-P12-C13 -46° | 0.037 |
| 3 | C1-N2-C3-S4 -95°; N2-C3-S4-N5 -57°; C3-S4-N5-H21 71°; C1-N2-C8-N9 -178°; N10-N11-P12-C13 2° | 0.048 |
| 4 | C1-N2-C3-S4 63°; N2-C3-S4-N5 162°; C3-S4-N5-H21 -105°; C1-N2-C8-N9 -173°; N10-N11-P12-C13 125° | 0.057 |

CN(CS)CC[C@@H]1C[C@@H](N(C)C)Cc2cnccc21:

| conformer | shape | ΔE (eV) |
| --- | --- | --- |
| 1 | C1-N2-C3-S4 -66°; N2-C3-S4-H25 79°; C1-N2-C5-C6 -67°; N2-C5-C6-C7 -51°; C5-C6-C7-C8 -53° | 0.000 |
| 2 | C1-N2-C3-S4 -64°; N2-C3-S4-H25 -79°; C1-N2-C5-C6 -69°; N2-C5-C6-C7 -168°; C5-C6-C7-C8 -61° | 0.045 |
| 3 | C1-N2-C3-S4 67°; N2-C3-S4-H25 80°; C1-N2-C5-C6 174°; N2-C5-C6-C7 -178°; C5-C6-C7-C8 -166° | 0.073 |
| 4 | C1-N2-C3-S4 -64°; N2-C3-S4-H25 -79°; C1-N2-C5-C6 -74°; N2-C5-C6-C7 177°; C5-C6-C7-C8 -169° | 0.084 |
| 5 | C1-N2-C3-S4 -67°; N2-C3-S4-H25 77°; C1-N2-C5-C6 -77°; N2-C5-C6-C7 172°; C5-C6-C7-C8 62° | 0.096 |

CN(CS)c1c(NC(=O)Nc2cn[nH]n2)ccc(C#N)c1NN:

| conformer | shape | ΔE (eV) |
| --- | --- | --- |
| 1 | C1-N2-C3-S4 75°; N2-C3-S4-H29 65°; C1-N2-C5-C6 -83°; C5-C6-N7-C8 175°; C6-N7-C8-O9 -3°; hydrogen bond N7-H···N15 1.89 Å | 0.000 |
| 2 | C1-N2-C3-S4 64°; N2-C3-S4-H29 -82°; C1-N2-C5-C6 120°; C5-C6-N7-C8 175°; C6-N7-C8-O9 -1°; hydrogen bond N7-H···N15 1.98 Å | 0.071 |
| 3 | C1-N2-C3-S4 69°; N2-C3-S4-H29 -81°; C1-N2-C5-C6 -49°; C5-C6-N7-C8 148°; C6-N7-C8-O9 -3° | 0.091 |
| 4 | C1-N2-C3-S4 67°; N2-C3-S4-H29 -80°; C1-N2-C5-C6 122°; C5-C6-N7-C8 171°; C6-N7-C8-O9 -6° | 0.110 |
| 5 | C1-N2-C3-S4 -73°; N2-C3-S4-H29 -69°; C1-N2-C5-C6 -105°; C5-C6-N7-C8 69°; C6-N7-C8-O9 -8° | 0.366 |

CN(CS)c1nc(C(=O)[C@@H](OP(C)C)[N+](=O)[O-])c[nH]1:

| conformer | shape | ΔE (eV) |
| --- | --- | --- |
| 1 | C1-N2-C3-S4 -68°; N2-C3-S4-H25 -79°; C1-N2-C5-N6 159°; N6-C7-C8-O9 175°; C7-C8-C10-O11 -173° | 0.000 |
| 2 | C1-N2-C3-S4 -147°; N2-C3-S4-H25 55°; C1-N2-C5-N6 5°; N6-C7-C8-O9 174°; C7-C8-C10-O11 150° | 0.075 |
| 3 | C1-N2-C3-S4 147°; N2-C3-S4-H25 -55°; C1-N2-C5-N6 -4°; N6-C7-C8-O9 175°; C7-C8-C10-O11 179° | 0.097 |
| 4 | C1-N2-C3-S4 68°; N2-C3-S4-H25 -84°; C1-N2-C5-N6 -160°; N6-C7-C8-O9 176°; C7-C8-C10-O11 173° | 0.103 |
| 5 | C1-N2-C3-S4 68°; N2-C3-S4-H25 65°; C1-N2-C5-N6 11°; N6-C7-C8-O9 175°; C7-C8-C10-O11 -177° | 0.121 |

CN(CS)c1nc(OC(F)(F)F)nc(NN)c1Nc1ccn[nH]1:

| conformer | shape | ΔE (eV) |
| --- | --- | --- |
| 1 | C1-N2-C3-S4 92°; N2-C3-S4-H29 -179°; C1-N2-C5-N6 8°; N6-C7-O8-C9 -1°; C7-O8-C9-F10 -179° | 0.000 |
| 2 | C1-N2-C3-S4 -75°; N2-C3-S4-H29 -72°; C1-N2-C5-N6 153°; N6-C7-O8-C9 -4°; C7-O8-C9-F10 62° | 0.041 |
| 3 | C1-N2-C3-S4 78°; N2-C3-S4-H29 79°; C1-N2-C5-N6 2°; N6-C7-O8-C9 -179°; C7-O8-C9-F10 -62° | 0.057 |
| 4 | C1-N2-C3-S4 85°; N2-C3-S4-H29 80°; C1-N2-C5-N6 4°; N6-C7-O8-C9 -2°; C7-O8-C9-F10 62° | 0.091 |
| 5 | C1-N2-C3-S4 161°; N2-C3-S4-H29 82°; C1-N2-C5-N6 113°; N6-C7-O8-C9 -176°; C7-O8-C9-F10 59° | 0.107 |